Proton affinities (computed, isolated molecules, 298.15 K, from a machine-learned potential, ±0.6 kcal/mol)

CC(=O)NCC(O)(O)c1ccco1

ion formed                  atom  proton affinity (kcal/mol)
CC(=[OH+])NCC(O)(O)c1ccco1  O     218.8

CC(=O)OC(C)(O)O

ion formed           atom  proton affinity (kcal/mol)
CC(=[OH+])OC(C)(O)O  O     199.3

CC(=O)OCC(O)(O)N(C)C

ion formed                atom  proton affinity (kcal/mol)
CC(=O)OCC(O)(O)[NH+](C)C  N     230.2

CC(=O)OCC(O)(O)OC(F)(F)F

ion formed                    atom  proton affinity (kcal/mol)
CC(=[OH+])OCC(O)(O)OC(F)(F)F  O     195.7

CC(C)(C)C(O)(O)Cc1ccc(N)cc1

ion formed                        atom  proton affinity (kcal/mol)
CC(C)(C)C(O)(O)Cc1ccc([NH3+])cc1  N     212.4

CC(C)(C)C(O)(O)Cc1ccncc1

ion formed                    atom  proton affinity (kcal/mol)
CC(C)(C)C(O)(O)Cc1cc[nH+]cc1  N     230.3

CC(C)C(O)(O)CC=O

ion formed            atom  proton affinity (kcal/mol)
CC(C)C(O)(O)CC=[OH+]  O     201.4